# Proton affinities (calculated, isolated molecules, 298.15 K, ±1.8 kJ/mol)

## C=C(C)CPO

ion formed      atom  proton affinity (kJ/mol)
C=C(C)C[PH2+]O  P     892.1
C=C(C)CP[OH2+]  O     795.4

## C=C(C)CPc1ccc(N)cc1

ion formed                atom  proton affinity (kJ/mol)
C=C(C)C[PH2+]c1ccc(N)cc1  P     956.2
C=C(C)CPc1ccc([NH3+])cc1  N     881.6

## C=C(C)PCc1ccc(C#N)cc1

ion formed                  atom  proton affinity (kJ/mol)
C=C(C)[PH2+]Cc1ccc(C#N)cc1  P     894.8
C=C(C)PCc1ccc(C#[NH+])cc1   N     830.4

## C=CCCP

ion formed   atom  proton affinity (kJ/mol)
C=CCC[PH3+]  P     874.2

## C=CCPC

ion formed   atom  proton affinity (kJ/mol)
C=CC[PH2+]C  P     913.3

## C=CCPC(C)C

ion formed       atom  proton affinity (kJ/mol)
C=CC[PH2+]C(C)C  P     927.2

## C=CCPC=O

ion formed     atom  proton affinity (kJ/mol)
C=CC[PH2+]C=O  P     834.8
C=CCPC=[OH+]   O     812.8

## C=CCPCCl

ion formed     atom  proton affinity (kJ/mol)
C=CC[PH2+]CCl  P     877.8

## C=CCPCO

ion formed    atom  proton affinity (kJ/mol)
C=CC[PH2+]CO  P     899.7
C=CCPC[OH2+]  O     816.8

## C=CCPCS

ion formed    atom  proton affinity (kJ/mol)
C=CC[PH2+]CS  P     898.9
C=CCPC[SH2+]  S     794.5

## C=CCPc1ccncc1

ion formed          atom  proton affinity (kJ/mol)
C=CCPc1cc[nH+]cc1   N     951.5
C=CC[PH2+]c1ccncc1  P     890.1

## C=CPC

ion formed  atom  proton affinity (kJ/mol)
C=C[PH2+]C  P     903.9